# Binding of pairs of molecules (computed, gas phase, best geometry found, against the relaxed molecules far apart, ±0.4 kJ/mol)

| pair | binding energy (kJ/mol) |
| --- | --- |
| CC#CCF with acetaldehyde, CC=O | 21 |